**Computed bonds broken and formed (gas phase, 298.15 K, bond dissociation enthalpies in kJ/mol, ±2 kJ/mol)**

CC(C)(C)C[SiH2]N + CCl (chloromethane) -> CC(C)(C)C (neopentane) + N[SiH2]CCl: ΔH -10.1 kJ/mol
  broken: C-C in CC(C)(C)C[SiH2]N 345.5, C-Cl in CCl (chloromethane) 349.7
  formed: C-C in CC(C)(C)C (neopentane) 366.4, C-Cl in N[SiH2]CCl 338.9